# Effects of one substituent (calculated, isolated molecules, 298.15 K, from a machine-learned potential, ±0.02 eV)

## Bond dissociation enthalpy

| substituent | molecule | product | bond dissociation enthalpy (eV) |
| --- | --- | --- | --- |
| methoxy | COc1cnc(C=O)nc1 | COc1[c]nc(C=O)nc1 + [H] | 4.553 |
| hydroxy | O=Cc1ncc(O)cn1 | O=Cc1n[c]c(O)cn1 + [H] | 4.570 |
| methylthio | CSc1cnc(C=O)nc1 | CSc1[c]nc(C=O)nc1 + [H] | 4.580 |
| hydroxymethyl | O=Cc1ncc(CO)cn1 | O=Cc1n[c]c(CO)cn1 + [H] | 4.587 |
| methyl | Cc1cnc(C=O)nc1 | Cc1[c]nc(C=O)nc1 + [H] | 4.604 |
| bromo | O=Cc1ncc(Br)cn1 | O=Cc1n[c]c(Br)cn1 + [H] | 4.683 |
| cyano | N#Cc1cnc(C=O)nc1 | N#Cc1[c]nc(C=O)nc1 + [H] | 4.694 |
| nitro | O=Cc1ncc([N+](=O)[O-])cn1 | O=Cc1n[c]c([N+](=O)[O-])cn1 + [H] | 4.736 |

| substituent | molecule | product | bond dissociation enthalpy (eV) |
| --- | --- | --- | --- |
| dimethylamino | CN(C)C1C=C1N | CN(C)C1[C]=C1N + [H] | 4.533 |
| 2-furyl | NC1=CC1c1ccco1 | NC1=[C]C1c1ccco1 + [H] | 4.713 |
| cyclopropyl | NC1=CC1C1CC1 | NC1=[C]C1C1CC1 + [H] | 4.741 |
| 4-cyanophenyl | N#Cc1ccc(C2C=C2N)cc1 | N#Cc1ccc(C2[C]=C2N)cc1 + [H] | 4.755 |
| chloromethyl | NC1=CC1CCl | NC1=[C]C1CCl + [H] | 4.821 |
| H | NC1=CC1 | NC1=[C]C1 + [H] | 4.832 |
| trifluoromethyl | NC1=CC1C(F)(F)F | NC1=[C]C1C(F)(F)F + [H] | 4.958 |

## Deprotonation enthalpy

| substituent | molecule | product | deprotonation enthalpy (eV) |
| --- | --- | --- | --- |
| fluoro | CC(=O)NCNS(=O)(=O)c1cccc(F)c1 | CC(=O)NC[N-]S(=O)(=O)c1cccc(F)c1 | 14.474 |
| hydroxy | CC(=O)NCNS(=O)(=O)c1cccc(O)c1 | CC(=O)NC[N-]S(=O)(=O)c1cccc(O)c1 | 14.478 |
| carboxy | CC(=O)NCNS(=O)(=O)c1cccc(C(=O)O)c1 | CC(=O)NC[N-]S(=O)(=O)c1cccc(C(=O)O)c1 | 14.502 |
| mercapto | CC(=O)NCNS(=O)(=O)c1cccc(S)c1 | CC(=O)NC[N-]S(=O)(=O)c1cccc(S)c1 | 14.515 |
| methoxy | COc1cccc(S(=O)(=O)NCNC(C)=O)c1 | COc1cccc(S(=O)(=O)[N-]CNC(C)=O)c1 | 14.582 |
| isopropyl | CC(=O)NCNS(=O)(=O)c1cccc(C(C)C)c1 | CC(=O)NC[N-]S(=O)(=O)c1cccc(C(C)C)c1 | 14.670 |
| amino | CC(=O)NCNS(=O)(=O)c1cccc(N)c1 | CC(=O)NC[N-]S(=O)(=O)c1cccc(N)c1 | 14.679 |
| dimethylamino | CC(=O)NCNS(=O)(=O)c1cccc(N(C)C)c1 | CC(=O)NC[N-]S(=O)(=O)c1cccc(N(C)C)c1 | 14.747 |